Bonds broken and formed, computed (isolated molecules, 298.15 K, bond dissociation enthalpies in kJ/mol, ±3 kJ/mol):

CN(C)CC=Cc1cccc(Br)c1 + bromine (BrBr) -> Brc1cccc(Br)c1 + CN(C)CC=CBr; broken C-C in CN(C)CC=Cc1cccc(Br)c1 490.2, Br-Br in bromine (BrBr) 192.5; formed C-Br in Brc1cccc(Br)c1 341.1, C-Br in CN(C)CC=CBr 337.8; ΔH 682.7 - 678.9 = 3.8 kJ/mol